Calculated enthalpies of isomers (gas phase, 298.15 K, from a machine-learned potential, ±1.1 kJ/mol)

**C7H13NOS**

| isomer | enthalpy above the lowest of these (kJ/mol) |
| --- | --- |
| C1CO[C@H]2CSCN[C@@H]2C1 | 0.0 |
| C1CO[C@H]2CSCN[C@H]2C1 | 9.3 |

**C11H9F3N4O2S**

| isomer | enthalpy above the lowest of these (kJ/mol) |
| --- | --- |
| C=C[C@H]1S[C@]1(NC(=O)c1cnc(C(F)(F)F)nn1)C(C)=O | 0.0 |
| C=C[C@H]1S[C@@]1(NC(=O)c1cnc(C(F)(F)F)nn1)C(C)=O | 9.4 |

**C13H14N2O**

| isomer | enthalpy above the lowest of these (kJ/mol) |
| --- | --- |
| CC(C)c1coc(/C=C\c2cccnn2)c1 | 20.6 |
| CC(C)c1coc(/C=C/c2cccnn2)c1 | 0.0 |